**Calculated electron affinities of radicals (isolated molecules, 298.15 K, machine-learned potential, ±0.02 eV)**

radical	anion	electron affinity (eV)
N#C[C]1CCC(=O)C(Cc2ccccc2)C1	N#C[C-]1CCC(=O)C(Cc2ccccc2)C1	1.752
N#C[C]1CCC(=O)C(C(N)=O)C1	N#C[C-]1CCC(=O)C(C(N)=O)C1	1.960
N#C[C]1CCC(=O)C(Cl)C1	N#C[C-]1CCC(=O)C(Cl)C1	2.024
N#C[C]1CCC(=O)C(C(=O)O)C1	N#C[C-]1CCC(=O)C(C(=O)O)C1	2.235
N#CC1C[CH]C(=O)C(Cc2ccccc2)C1	N#CC1C[CH-]C(=O)C(Cc2ccccc2)C1	2.237
N#CC1CCC(=O)[C](Cc2ccccc2)C1	N#CC1CCC(=O)[C-](Cc2ccccc2)C1	2.264
N#CC1C[CH]C(=O)C(C(=O)O)C1	N#CC1C[CH-]C(=O)C(C(=O)O)C1	2.338
N#CC1CCC(=O)[C](Cl)C1	N#CC1CCC(=O)[C-](Cl)C1	2.383
N#CC1C[CH]C(=O)C(Cl)C1	N#CC1C[CH-]C(=O)C(Cl)C1	2.491
N#CC1C[CH]C(=O)C(C(N)=O)C1	N#CC1C[CH-]C(=O)C(C(N)=O)C1	2.722
N#CC1CCC(=O)[C](C(N)=O)C1	N#CC1CCC(=O)[C-](C(N)=O)C1	3.048
N#CC1CCC(=O)[C](C(=O)O)C1	N#CC1CCC(=O)[C-](C(=O)O)C1	3.482
N#CC1CCC(=O)C(C([NH])=O)C1	N#CC1CCC(=O)C(C([NH-])=O)C1	3.611
N#CC1CCC(=O)C(C([O])=O)C1	N#CC1CCC(=O)C(C(=O)[O-])C1	4.293